Proton affinities (calculated, isolated molecules, 298.15 K, ±0.02 eV)

OCCO[SiH2]C1CO1

ion formed	atom	proton affinity (eV)
OCCO[SiH2]C1C[OH+]1	O	9.182
OCC[OH+][SiH2]C1CO1	O	8.688

OCO[SiH2]Oc1ccccc1

ion formed	atom	proton affinity (eV)
OCO[SiH2][OH+]c1ccccc1	O	8.534
[OH2+]CO[SiH2]Oc1ccccc1	O	8.447
OC[OH+][SiH2]Oc1ccccc1	O	8.204

OCO[SiH3]

ion formed	atom	proton affinity (eV)
OC[OH+][SiH3]	O	8.082

OC[SiH2]OCc1ccccc1

ion formed	atom	proton affinity (eV)
OC[SiH2][OH+]Cc1ccccc1	O	8.831
[OH2+]C[SiH2]OCc1ccccc1	O	8.729

S[SiH2]OCCc1ccccc1

ion formed	atom	proton affinity (eV)
S[SiH2][OH+]CCc1ccccc1	O	8.546
[SH2+][SiH2]OCCc1ccccc1	S	8.516

[SiH3]CO[SiH2]Oc1ccccc1

ion formed	atom	proton affinity (eV)
[SiH3]C[OH+][SiH2]Oc1ccccc1	O	8.341
[SiH3]CO[SiH2][OH+]c1ccccc1	O	8.261